## Conformers, calculated (gas phase, atoms numbered as in the SMILES, hydrogens last, from a machine-learned potential, ±0.4 kJ/mol)

### C=Cc1ccc(CCc2conc2OC)c2c1[C@@H](C(=O)OC)C2

conformer  shape                                                                                         ΔE (kJ/mol)
1          C1-C2-C3-C4 -3°; C5-C6-C7-C8 -81°; C6-C7-C8-C9 -62°; C7-C8-C9-C10 104°; N12-C13-O14-C15 1°    0.0
2          C1-C2-C3-C4 2°; C5-C6-C7-C8 87°; C6-C7-C8-C9 63°; C7-C8-C9-C10 -99°; N12-C13-O14-C15 1°       4.0
3          C1-C2-C3-C4 -173°; C5-C6-C7-C8 100°; C6-C7-C8-C9 173°; C7-C8-C9-C10 110°; N12-C13-O14-C15 0°  7.9
4          C1-C2-C3-C4 -21°; C5-C6-C7-C8 -99°; C6-C7-C8-C9 63°; C7-C8-C9-C10 -97°; N12-C13-O14-C15 -1°   10.5
5          C1-C2-C3-C4 5°; C5-C6-C7-C8 98°; C6-C7-C8-C9 179°; C7-C8-C9-C10 -1°; N12-C13-O14-C15 1°       11.7

### C=Cc1ccc(CO)c(C(=O)Nc2cc(S)c(C)cn2)c1

conformer  shape                                                                                                                              ΔE (kJ/mol)
1          C1-C2-C3-C4 -174°; C5-C6-C7-O8 101°; C6-C7-O8-H29 68°; C6-C9-C10-O11 40°; C9-C10-N12-C13 -176°; hydrogen bond O8-H···O11 1.95 Å    0.0
2          C1-C2-C3-C4 -12°; C5-C6-C7-O8 103°; C6-C7-O8-H29 -54°; C6-C9-C10-O11 -145°; C9-C10-N12-C13 177°; hydrogen bond N12-H···O8 1.92 Å   8.3
3          C1-C2-C3-C4 -3°; C5-C6-C7-O8 -129°; C6-C7-O8-H29 -83°; C6-C9-C10-O11 34°; C9-C10-N12-C13 -179°; hydrogen bond O8-H···O11 2.03 Å    8.3
4          C1-C2-C3-C4 -10°; C5-C6-C7-O8 100°; C6-C7-O8-H29 169°; C6-C9-C10-O11 -144°; C9-C10-N12-C13 -175°; hydrogen bond N12-H···O8 1.90 Å  11.8
5          C1-C2-C3-C4 -172°; C5-C6-C7-O8 -13°; C6-C7-O8-H29 175°; C6-C9-C10-O11 36°; C9-C10-N12-C13 -178°                                    14.0

### C=Cc1ccc(Cc2cnc(F)nc2O)c(OC(F)(F)F)n1

conformer  shape                                                                                           ΔE (kJ/mol)
1          C1-C2-C3-C4 -179°; C5-C6-C7-C8 105°; C6-C7-C8-C9 106°; N13-C14-O15-H31 0°; C6-C16-O17-C18 176°  0.0
2          C1-C2-C3-C4 -180°; C5-C6-C7-C8 -6°; C6-C7-C8-C9 103°; N13-C14-O15-H31 1°; C6-C16-O17-C18 178°   4.6
3          C1-C2-C3-C4 -180°; C5-C6-C7-C8 104°; C6-C7-C8-C9 -7°; N13-C14-O15-H31 1°; C6-C16-O17-C18 175°   4.8
4          C1-C2-C3-C4 8°; C5-C6-C7-C8 103°; C6-C7-C8-C9 103°; N13-C14-O15-H31 0°; C6-C16-O17-C18 178°     5.0